Computed tautomers (gas phase, 298.15 K, from a machine-learned potential, ±0.6 kcal/mol):

tautomer A,tautomer B,ΔH (A to B) (kcal/mol),ΔG (A to B) (kcal/mol),B at equilibrium (%)
C=C1C=Cc2ccc(CC)cc2N1,CCc1ccc2ccc(C)nc2c1,-15.4,-15.9,>99
CC=C1C=Cc2ccc(CC)cc2N1,CCc1ccc2ccc(CC)nc2c1,-13.8,-13.2,>99
CC=C1C=Cc2ccc(CO)cc2N1,CCc1ccc2ccc(CO)cc2n1,-13.7,-13.2,>99
CC=C1C=Cc2ccc(N(C)C)cc2N1,CCc1ccc2ccc(N(C)C)cc2n1,-13.9,-13.5,>99
CC=C1C=Cc2ccc(N)cc2N1,CCc1ccc2ccc(N)cc2n1,-14.0,-13.5,>99
CCc1ccc2ccc(=N)cc-2[nH]1,CCc1ccc2ccc(N)cc2n1,-24.5,-24.4,>99
CCC1=NC2=CC(=N)C=CC2=CC1,CCc1ccc2ccc(N)cc2n1,-33.2,-32.8,>99
CCc1ccc2ccc(=N)[nH]c2c1,CCc1ccc2ccc(N)nc2c1,-8.9,-8.8,>99
CCc1ccc2ccc(N=C(C)O)nc2c1,CCc1ccc2ccc(NC(C)=O)nc2c1,-5.1,-6.0,>99
C=C(O)N=c1ccc2ccc(CC)cc2[nH]1,CCc1ccc2ccc(NC(C)=O)nc2c1,-29.4,-30.2,>99
C=C(O)Nc1ccc2ccc(CC)cc2n1,CCc1ccc2ccc(NC(C)=O)nc2c1,-19.8,-20.7,>99
CCc1ccc2ccc(=NC(C)=O)[nH]c2c1,CCc1ccc2ccc(NC(C)=O)nc2c1,-4.5,-4.9,>99
CCc1ccc2c(c1)=NC(=O)CC=2,CCc1ccc2ccc(O)nc2c1,-34.4,-33.6,>99
CC=c1ccc2c(c1)NC(=O)CC=2,CCc1ccc2ccc(O)nc2c1,-22.3,-21.2,>99
CCc1ccc2ccc(=O)[nH]c2c1,CCc1ccc2ccc(O)nc2c1,2.9,3.1,<1
CC=c1ccc2c(c1)N=C(O)CC=2,CCc1ccc2ccc(O)nc2c1,-31.4,-30.7,>99
C=C(O)Oc1ccc2ccc(CC)cc2n1,CCc1ccc2ccc(OC(C)=O)nc2c1,-19.4,-20.5,>99
CC=C1C=Cc2ccc(S(C)(=O)=O)cc2N1,CCc1ccc2ccc(S(C)(=O)=O)cc2n1,-12.5,-12.0,>99